Calculated electron affinities of radicals (gas phase, 298.15 K, ±0.6 kcal/mol)

radical: anion; electron affinity (kcal/mol)
CC([NH])CCBr: CC([NH-])CCBr; 28.8
CN(CCl)C(=O)C[NH]: CN(CCl)C(=O)C[NH-]; 35.3
CC(=O)ON1CC[C](C(N)=O)CC1: CC(=O)ON1CC[C-](C(N)=O)CC1; 40.1
[CH2]C(=O)ON1CCC(C(N)=O)CC1: [CH2-]C(=O)ON1CCC(C(N)=O)CC1; 44.8
CC(=O)ON1CCC(C([NH])=O)CC1: CC(=O)ON1CCC(C([NH-])=O)CC1; 72.9